Computed deprotonation enthalpies (isolated molecules, 298.15 K, from a machine-learned potential, ±2 kJ/mol)

NC(=O)C1CCCC(S)O1:

ion formed	atom	deprotonation enthalpy (kJ/mol)
NC(=O)C1CCCC([S-])O1	S	1426.8
[NH-]C(=O)C1CCCC(S)O1	N	1507.0
NC(=O)[C-]1CCCC(S)O1	C	1555.4

CS(=O)(=O)c1cccc(C(=O)NCC(N)=O)c1:

ion formed	atom	deprotonation enthalpy (kJ/mol)
CS(=O)(=O)c1cccc(C(=O)[N-]CC(N)=O)c1	N	1393.6
CS(=O)(=O)c1cccc(C(=O)NCC([NH-])=O)c1	N	1430.2
CS(=O)(=O)c1cccc(C(=O)N[CH-]C(N)=O)c1	C	1475.4
[CH2-]S(=O)(=O)c1cccc(C(=O)NCC(N)=O)c1	C	1484.1

CC(C)CNC(=O)c1cccc(O)c1:

ion formed	atom	deprotonation enthalpy (kJ/mol)
CC(C)CNC(=O)c1cccc([O-])c1	O	1432.5
CC(C)C[N-]C(=O)c1cccc(O)c1	N	1468.3

CC(=O)Oc1csc(C(C)(C)C)n1:

ion formed	atom	deprotonation enthalpy (kJ/mol)
[CH2-]C(=O)Oc1csc(C(C)(C)C)n1	C	1513.3

N#CCC=Cc1cccc(O)c1:

ion formed	atom	deprotonation enthalpy (kJ/mol)
N#CCC=Cc1cccc([O-])c1	O	1434.8
N#C[CH-]C=Cc1cccc(O)c1	C	1441.0

O=C(O)c1cnc(Cl)nc1:

ion formed	atom	deprotonation enthalpy (kJ/mol)
O=C([O-])c1cnc(Cl)nc1	O	1363.8